Calculated tautomeric equilibria (isolated molecules, 298.15 K, ±0.2 to 0.6 kcal/mol)

tautomer A: tautomer B | ΔH (A to B) (kcal/mol) | ΔG (A to B) (kcal/mol)
- O=C(O)C=CS: O=C(O)CC=S | 6.3 | 5.3
- O=C(O)C=CS: OC(O)=CC=S | 8.1 | 8.9
- O=C(O)C=C[N+](=O)[O-]: O=C(O)C=C=[N+]([O-])O | 37.0 | 36.4
- O=C(O)CC=CBr: OC(O)=CC=CBr | 19.2 | 19.3
- O=C(O)CC=CCC(=O)O: O=C(O)CC=CC=C(O)O | 20.6 | 21.0
- O=C(O)CC=CCC(=O)O: OC(O)=CC=CC=C(O)O | 41.0 | 40.4
- O=C(O)CC=CCO: OCC=CC=C(O)O | 18.5 | 19.9
- O=C(O)CC=CCc1ccccc1: OC(O)=CC=CCc1ccccc1 | 20.7 | 20.4
- O=C(O)CC=CF: OC(O)=CC=CF | 19.8 | 20.6
- O=C(O)CC=C[N+](=O)[O-]: O=[N+]([O-])C=CC=C(O)O | 16.8 | 17.2
- O=C(O)CC=C[N+](=O)[O-]: O=C(O)CC=C=[N+]([O-])O | 37.9 | 37.2
- O=C(O)CC=Cc1ccncc1: OC(O)=CC=Cc1ccncc1 | 18.7 | 18.7
- O=C(O)CC=Cc1ccncc1: O=C(O)C=CC=C1C=CNC=C1 | 10.6 | 10.8
- O=CC=CCC(=O)O: O=CC=CC=C(O)O | 17.3 | 17.5
- O=CC=CCC(=O)O: O=CCC=CC(=O)O | 1.7 | 2.1
- O=CC=CCC(=O)O: O=C(O)C=CC=CO | 3.5 | 4.1
- O=CC=CN[N+](=O)[O-]: O=[N+]([O-])N=CC=CO | 8.8 | 8.3
- O=CC=CN[N+](=O)[O-]: O=CCC=N[N+](=O)[O-] | 8.4 | 7.2
- O=CC=CO: O=CCC=O | 5.4 | 3.6